Geometry, computed (isolated molecules, Å, at the energy minimum):

24
C13H8O3
C 0.5256 -0.4110 -0.8325
C 0.9606 -2.3627 -2.1913
O -1.4780 2.6065 3.9058
H 1.3243 1.9112 0.8532
H 2.4689 0.3680 -3.5068
H -1.3536 3.3303 4.5324
C -0.4320 2.6641 3.0667
H -3.7819 -2.6958 0.3162
H 1.4118 1.4123 -1.5438
C 0.4169 1.3647 1.0397
C -0.0850 0.2314 0.3348
C 1.7181 -1.5955 -3.0695
H 0.8353 -3.4216 -2.3675
C -0.4674 1.6227 2.0395
C 1.2920 0.3517 -1.7180
C -2.2240 -1.0992 0.7289
H 2.1784 -2.0537 -3.9331
O -1.4957 0.7399 2.0179
C -1.2557 -0.1024 0.9758
C 1.8835 -0.2360 -2.8284
C -3.0516 -1.9499 0.5104
O 0.4478 3.4841 3.1433
H -0.2072 -2.3822 -0.3943
C 0.3689 -1.7772 -1.0794

Structure: C#Cc1oc(C(=O)O)cc1-c1ccccc1